# Conformers (calculated, isolated molecules, atoms numbered as in the SMILES, hydrogens last, ±0.1 kcal/mol)

## C=C[C@@](Cl)(OC(=O)/C=N/O)N(B(O)OC(C)(C)C)c1nnns1

{"conformer": "1", "shape": "C1-C2-C3-Cl4 87°; C2-C3-O5-C6 179°; C3-O5-C6-O7 5°; O5-C6-C8-N9 0°; C8-N9-O10-H28 -179°; hydrogen bond O13-H···O7 1.82 Å", "relative_energy_kcal_per_mol": 0.00}
{"conformer": "2", "shape": "C1-C2-C3-Cl4 -2°; C2-C3-O5-C6 -63°; C3-O5-C6-O7 8°; O5-C6-C8-N9 8°; C8-N9-O10-H28 -180°", "relative_energy_kcal_per_mol": 3.94}
{"conformer": "3", "shape": "C1-C2-C3-Cl4 -21°; C2-C3-O5-C6 -64°; C3-O5-C6-O7 -4°; O5-C6-C8-N9 180°; C8-N9-O10-H28 -180°", "relative_energy_kcal_per_mol": 4.42}
{"conformer": "4", "shape": "C1-C2-C3-Cl4 163°; C2-C3-O5-C6 -51°; C3-O5-C6-O7 1°; O5-C6-C8-N9 180°; C8-N9-O10-H28 179°", "relative_energy_kcal_per_mol": 5.16}
{"conformer": "5", "shape": "C1-C2-C3-Cl4 -170°; C2-C3-O5-C6 -58°; C3-O5-C6-O7 0°; O5-C6-C8-N9 175°; C8-N9-O10-H28 -1°", "relative_energy_kcal_per_mol": 14.81}

## CO[C@@H]1CC[C@@H](F)c2cc3c(c(N)c21)C[C@@H](S)NC3

{"conformer": "1", "shape": "C1-O2-C3-C4 -76°; C11-C12-N13-H30 -146°; C15-C16-S17-H35 62°; hydrogen bond N13-H···O2 2.17 Å", "relative_energy_kcal_per_mol": 0.00}
{"conformer": "2", "shape": "C1-O2-C3-C4 75°; C11-C12-N13-H30 -18°; C15-C16-S17-H35 46°; hydrogen bond N13-H···O2 2.00 Å", "relative_energy_kcal_per_mol": 0.03}
{"conformer": "3", "shape": "C1-O2-C3-C4 -76°; C11-C12-N13-H30 -19°; C15-C16-S17-H35 -180°; hydrogen bond N13-H···O2 2.17 Å", "relative_energy_kcal_per_mol": 0.28}
{"conformer": "4", "shape": "C1-O2-C3-C4 66°; C11-C12-N13-H30 -21°; C15-C16-S17-H35 63°; hydrogen bond N13-H···O2 2.03 Å", "relative_energy_kcal_per_mol": 0.67}
{"conformer": "5", "shape": "C1-O2-C3-C4 77°; C11-C12-N13-H30 -22°; C15-C16-S17-H35 -180°; hydrogen bond N13-H···O2 2.00 Å", "relative_energy_kcal_per_mol": 1.07}

## CO[C@@H]1CC[C@@H](F)c2cc3c(c(N)c21)C[C@H](S)NC3

{"conformer": "1", "shape": "C1-O2-C3-C4 76°; C11-C12-N13-H30 -155°; C15-C16-S17-H35 -64°; hydrogen bond N13-H···O2 2.01 Å", "relative_energy_kcal_per_mol": 0.00}
{"conformer": "2", "shape": "C1-O2-C3-C4 65°; C11-C12-N13-H30 -152°; C15-C16-S17-H35 179°; hydrogen bond N13-H···O2 2.04 Å", "relative_energy_kcal_per_mol": 0.28}
{"conformer": "3", "shape": "C1-O2-C3-C4 -77°; C11-C12-N13-H30 -16°; C15-C16-S17-H35 -48°; hydrogen bond N13-H···O2 2.18 Å", "relative_energy_kcal_per_mol": 1.24}
{"conformer": "4", "shape": "C1-O2-C3-C4 76°; C11-C12-N13-H30 -155°; C15-C16-S17-H35 156°; hydrogen bond N13-H···O2 2.00 Å", "relative_energy_kcal_per_mol": 1.55}
{"conformer": "5", "shape": "C1-O2-C3-C4 65°; C11-C12-N13-H30 -152°; C15-C16-S17-H35 -48°; hydrogen bond N13-H···O2 2.04 Å", "relative_energy_kcal_per_mol": 1.86}

## CO[C@@H]1CC[C@H](F)c2cc3c(c(N)c21)C[C@@H](S)NC3

{"conformer": "1", "shape": "C1-O2-C3-C4 76°; C11-C12-N13-H30 -19°; C15-C16-S17-H35 -171°; hydrogen bond N13-H···O2 1.99 Å", "relative_energy_kcal_per_mol": 0.00}
{"conformer": "2", "shape": "C1-O2-C3-C4 66°; C11-C12-N13-H30 -153°; C15-C16-S17-H35 -180°; hydrogen bond N13-H···O2 2.03 Å", "relative_energy_kcal_per_mol": 0.98}
{"conformer": "3", "shape": "C1-O2-C3-C4 74°; C11-C12-N13-H30 -19°; C15-C16-S17-H35 -72°; hydrogen bond N13-H···O2 1.98 Å", "relative_energy_kcal_per_mol": 1.08}
{"conformer": "4", "shape": "C1-O2-C3-C4 66°; C11-C12-N13-H30 -21°; C15-C16-S17-H35 -156°; hydrogen bond N13-H···O2 2.04 Å", "relative_energy_kcal_per_mol": 2.12}
{"conformer": "5", "shape": "C1-O2-C3-C4 -77°; C11-C12-N13-H30 -18°; C15-C16-S17-H35 -96°; hydrogen bond N13-H···O2 2.15 Å", "relative_energy_kcal_per_mol": 2.17}